Calculated proton affinities (isolated molecules, 298.15 K, machine-learned potential, ±0.5 kcal/mol)

NCCC(F)C(=O)NCBr:

| ion formed | atom | proton affinity (kcal/mol) |
| --- | --- | --- |
| [NH3+]CCC(F)C(=O)NCBr | N | 228.1 |

NCCNC(=O)C(CN)CF:

| ion formed | atom | proton affinity (kcal/mol) |
| --- | --- | --- |
| NCC(CF)C(=O)NCC[NH3+] | N | 237.6 |
| NCCNC(=O)C(C[NH3+])CF | N | 235.7 |
| NCCNC(=[OH+])C(CN)CF | O | 232.3 |

NCNC(=O)C(Cc1ccccc1)C(N)=O:

| ion formed | atom | proton affinity (kcal/mol) |
| --- | --- | --- |
| NC(=O)C(Cc1ccccc1)C(=O)NC[NH3+] | N | 230.0 |
| NCNC(=[OH+])C(Cc1ccccc1)C(N)=O | O | 226.6 |
| NCNC(=O)C(Cc1ccccc1)C(N)=[OH+] | O | 224.2 |

NCNC(=O)C(S)C[N+](=O)[O-]:

| ion formed | atom | proton affinity (kcal/mol) |
| --- | --- | --- |
| [NH3+]CNC(=O)C(S)C[N+](=O)[O-] | N | 220.5 |
| NCNC(=[OH+])C(S)C[N+](=O)[O-] | O | 216.9 |

O=C(CCC(F)(F)F)NC[N+](=O)[O-]:

| ion formed | atom | proton affinity (kcal/mol) |
| --- | --- | --- |
| O=[N+]([O-])CNC(=[OH+])CCC(F)(F)F | O | 197.6 |

O=C(NCBr)C(F)CBr:

| ion formed | atom | proton affinity (kcal/mol) |
| --- | --- | --- |
| [OH+]=C(NCBr)C(F)CBr | O | 200.9 |

O=C(NCC(F)(F)F)C(O)CS:

| ion formed | atom | proton affinity (kcal/mol) |
| --- | --- | --- |
| OC(CS)C(=[OH+])NCC(F)(F)F | O | 204.9 |

O=C(NCC1CC1)C(CO)CCc1ccccc1:

| ion formed | atom | proton affinity (kcal/mol) |
| --- | --- | --- |
| OCC(CCc1ccccc1)C(=[OH+])NCC1CC1 | O | 228.8 |

O=C(NCF)C(CCl)C1CC1:

| ion formed | atom | proton affinity (kcal/mol) |
| --- | --- | --- |
| [OH+]=C(NCF)C(CCl)C1CC1 | O | 210.0 |

O=C(NCO)C(CC1CC1)C1CC1:

| ion formed | atom | proton affinity (kcal/mol) |
| --- | --- | --- |
| OCNC(=[OH+])C(CC1CC1)C1CC1 | O | 214.9 |

O=C(NCS)C(CO)CO:

| ion formed | atom | proton affinity (kcal/mol) |
| --- | --- | --- |
| OCC(CO)C(=[OH+])NCS | O | 219.4 |

O=C(NCS)C(S)CCc1ccccc1:

| ion formed | atom | proton affinity (kcal/mol) |
| --- | --- | --- |
| [OH+]=C(NCS)C(S)CCc1ccccc1 | O | 217.0 |